Reaction enthalpies from bond strengths, computed (gas phase, 298.15 K, bond dissociation enthalpies in kcal/mol, ±0.5 kcal/mol)

O=Cc1nc(CO)cs1 + CCl → Cc1csc(C=O)n1 + OCCl
Broken: C-C in O=Cc1nc(CO)cs1 102.9, C-Cl in CCl 83.6
Formed: C-C in Cc1csc(C=O)n1 107.5, C-Cl in OCCl 83.2
ΔH = 186.5 - 190.7 = -4.2 kcal/mol